**Conformers, computed (gas phase, atoms numbered as in the SMILES, hydrogens last, ±0.4 kJ/mol)**

**CC(=O)[C@H]1C[C@H](C(C)C)OC1=O**

| conformer | shape | ΔE (kJ/mol) |
| --- | --- | --- |
| 1 | C1-C2-C4-C5 171°; C5-C6-C7-C8 61° | 0.00 |
| 2 | C1-C2-C4-C5 171°; C5-C6-C7-C8 65° | 3.10 |
| 3 | C1-C2-C4-C5 167°; C5-C6-C7-C8 -56° | 5.40 |
| 4 | C1-C2-C4-C5 170°; C5-C6-C7-C8 71° | 6.59 |

**CCOc1cncc(/N=C/[C@H]2SC[C@@H](C(C)(C)B(O)O)S2)c1**

| conformer | shape | ΔE (kJ/mol) |
| --- | --- | --- |
| 1 | C1-C2-O3-C4 -179°; C2-O3-C4-C5 -2°; C7-C8-N9-C10 -42°; N9-C10-C11-S12 -96°; C13-C14-C15-C16 -177°; hydrogen bond O19-H···N9 1.89 Å | 0.00 |
| 2 | C1-C2-O3-C4 -180°; C2-O3-C4-C5 -2°; C7-C8-N9-C10 141°; N9-C10-C11-S12 129°; C13-C14-C15-C16 179° | 7.66 |
| 3 | C1-C2-O3-C4 179°; C2-O3-C4-C5 -179°; C7-C8-N9-C10 -134°; N9-C10-C11-S12 126°; C13-C14-C15-C16 -49° | 26.91 |
| 4 | C1-C2-O3-C4 -179°; C2-O3-C4-C5 -1°; C7-C8-N9-C10 -48°; N9-C10-C11-S12 124°; C13-C14-C15-C16 -66° | 33.67 |

**CCOc1cncc(/N=C\[C@H]2SC[C@@H](C(C)(C)B(O)O)S2)c1**

| conformer | shape | ΔE (kJ/mol) |
| --- | --- | --- |
| 1 | C1-C2-O3-C4 -81°; C2-O3-C4-C5 -180°; C7-C8-N9-C10 -107°; N9-C10-C11-S12 136°; C13-C14-C15-C16 177° | 0.00 |
| 2 | C1-C2-O3-C4 -179°; C2-O3-C4-C5 -179°; C7-C8-N9-C10 -65°; N9-C10-C11-S12 119°; C13-C14-C15-C16 -168° | 15.64 |
| 3 | C1-C2-O3-C4 179°; C2-O3-C4-C5 1°; C7-C8-N9-C10 -92°; N9-C10-C11-S12 -59°; C13-C14-C15-C16 -70°; hydrogen bond O20-H···N6 2.16 Å | 18.38 |
| 4 | C1-C2-O3-C4 -180°; C2-O3-C4-C5 -1°; C7-C8-N9-C10 63°; N9-C10-C11-S12 126°; C13-C14-C15-C16 61° | 22.23 |